Molecules relaxed and distorted: computed positions (pm); atoms in the order of the SMILES, hydrogens last

## NC[C@@H](Cc1ccccc1)[C@H]1CO1

935 zJ higher:
atom x y z
N1 215.9 74.7 -178.3
C2 172.5 91.9 -35.7
C3 19.9 138.8 -28.2
C4 -66.6 70.2 -88.0
C5 -77.4 -76.7 -46.6
C6 -167.2 -109.4 37.1
C7 -183.7 -243.6 108.5
C8 -105.3 -348.7 38.2
C9 -26.1 -308.5 -61.9
C10 -1.2 -180.0 -99.9
C11 -7.5 148.0 110.2
C12 14.4 282.0 199.4
O13 -109.7 231.3 158.4
H14 221.9 181.8 -211.1
H15 324.9 53.4 -185.0
H16 178.5 -1.5 6.0
H17 242.2 154.4 17.0
H18 40.5 251.6 -59.9
H19 -176.0 108.2 -101.4
H20 -54.0 69.0 -208.4
H21 -229.1 -43.6 96.3
H22 -251.4 -262.1 179.6
H23 -111.2 -443.1 62.4
H24 37.0 -387.2 -107.3
H25 70.0 -158.9 -192.8
H26 8.4 60.6 177.1
H27 50.0 354.4 143.9
H28 20.5 282.9 309.4

Relaxed:
atom x y z
N1 211.7 84.3 -179.2
C2 172.9 91.1 -38.4
C3 31.3 145.7 -23.8
C4 -74.4 64.0 -100.3
C5 -86.0 -78.7 -53.9
C6 -174.3 -113.8 48.2
C7 -182.6 -245.2 93.3
C8 -102.2 -343.6 36.5
C9 -14.2 -309.8 -65.7
C10 -6.3 -178.5 -110.6
C11 -3.3 155.6 122.1
C12 11.0 280.4 196.6
O13 -117.9 235.4 153.8
H14 213.6 177.3 -219.2
H15 305.5 47.5 -187.9
H16 176.8 -10.2 2.2
H17 240.1 152.9 22.3
H18 29.0 247.4 -64.5
H19 -170.2 114.5 -87.7
H20 -49.0 65.7 -206.2
H21 -237.1 -37.5 92.5
H22 -251.9 -270.8 172.2
H23 -108.5 -445.7 71.5
H24 48.1 -385.9 -110.7
H25 62.1 -151.7 -190.2
H26 1.3 62.8 178.2
H27 47.7 368.4 145.1
H28 26.8 278.0 303.6

## CC(=O)CC(=O)C[C@@H](O)CCO

805 zJ higher:
atom x y z
C1 -266.9 193.9 126.1
C2 -165.8 93.5 118.1
O3 -145.1 -7.4 183.3
C4 -39.8 144.8 61.8
C5 -42.1 83.0 -75.8
O6 -142.7 63.0 -140.9
C7 93.7 65.8 -165.1
C8 185.6 -51.3 -109.2
O9 244.4 -9.0 18.0
C10 125.1 -179.2 -97.4
C11 20.5 -214.9 -2.3
O12 47.2 -185.8 124.8
H13 -242.1 277.1 162.8
H14 -371.6 133.5 184.3
H15 -304.6 212.7 11.5
H16 -33.9 252.9 43.5
H17 69.3 108.2 95.9
H18 63.3 64.8 -261.4
H19 132.5 161.4 -151.1
H20 277.2 -37.5 -159.7
H21 194.6 -61.3 104.1
H22 212.7 -255.4 -79.7
H23 98.8 -210.9 -193.9
H24 -3.6 -318.8 -4.0
H25 -79.6 -149.5 -26.8
H26 -14.6 -121.4 170.3

Relaxed:
atom x y z
C1 -276.4 184.1 127.8
C2 -156.1 95.3 133.2
O3 -156.6 -10.5 193.1
C4 -32.6 140.1 57.9
C5 -34.6 84.9 -84.2
O6 -139.8 60.1 -139.1
C7 98.0 66.9 -153.1
C8 191.7 -43.0 -99.0
O9 244.0 -8.6 28.1
C10 134.4 -184.8 -100.0
C11 20.3 -212.6 -3.5
O12 59.5 -178.8 129.6
H13 -252.2 280.7 172.5
H14 -359.6 138.4 180.3
H15 -301.9 201.4 23.3
H16 -29.2 249.0 49.1
H17 57.8 107.5 108.7
H18 77.0 47.5 -258.4
H19 153.5 160.7 -145.0
H20 276.4 -42.9 -168.1
H21 197.9 -64.6 92.3
H22 216.8 -252.4 -76.5
H23 100.7 -209.1 -201.1
H24 -4.5 -318.8 -8.0
H25 -69.5 -157.3 -31.0
H26 -14.9 -132.7 171.0